Vibrations (calculated, isolated molecules, harmonic)

**C=C[C@H](N)C(=O)NCC(F)(F)F, C6H9F3N2O**

Harmonic vibrations (cm^-1): 30, 41, 55, 64, 113, 187, 242, 268, 280, 300, 341, 371, 421, 483, 520, 537, 573, 615, 627, 664, 687, 788, 853, 876, 877, 938, 975, 1020, 1028, 1040, 1129, 1157, 1200, 1208, 1231, 1245, 1279, 1309, 1314, 1339, 1404, 1432, 1451, 1478, 1560, 1665, 1691, 1755, 3033, 3081, 3148, 3150, 3192, 3241, 3506, 3598, 3601
Zero-point energy: 100.4 kcal/mol
Entropy at 298.15 K (vibrations below 60 cm^-1 counted as 60): 464.0 J/(mol K)
Rotational constants (GHz): 1.840, 0.449, 0.434

**CC(=O)NC(=O)CCC=O, C6H9NO3**

Harmonic vibrations (cm^-1): 24, 45, 91, 115, 137, 188, 197, 261, 320, 339, 406, 537, 555, 591, 640, 673, 696, 788, 842, 891, 960, 968, 1033, 1055, 1068, 1092, 1178, 1230, 1259, 1306, 1377, 1406, 1417, 1418, 1445, 1460, 1462, 1481, 1511, 1774, 1780, 1792, 2953, 3048, 3058, 3070, 3095, 3112, 3147, 3180, 3608
Zero-point energy: 94.5 kcal/mol
Entropy at 298.15 K (vibrations below 60 cm^-1 counted as 60): 429.9 J/(mol K)
Rotational constants (GHz): 2.766, 0.692, 0.680

**C[C@H]1CCN(CO)C1, C6H13NO**

Harmonic vibrations (cm^-1): 59, 102, 158, 248, 274, 310, 365, 382, 413, 464, 629, 668, 824, 847, 906, 941, 960, 1004, 1018, 1034, 1060, 1102, 1143, 1159, 1177, 1202, 1232, 1254, 1271, 1288, 1324, 1326, 1351, 1377, 1392, 1394, 1412, 1446, 1499, 1504, 1507, 1514, 1523, 1534, 2929, 2933, 2973, 3029, 3036, 3061, 3065, 3090, 3105, 3109, 3110, 3117, 3821
Zero-point energy: 120.0 kcal/mol
Entropy at 298.15 K (vibrations below 60 cm^-1 counted as 60): 376.2 J/(mol K)
Rotational constants (GHz): 3.606, 1.408, 1.143